Calculated geometry (gas phase, Å, at the energy minimum)

23
C7H12N2O2
C -0.23 1.71 1.82
H -2.22 -0.86 -1.83
H 1.00 1.51 3.61
C -0.08 -1.54 -0.14
H 2.29 -0.08 2.15
C 1.64 0.66 1.70
C 0.17 0.27 1.44
C -1.03 -0.98 -3.68
H -0.23 2.35 0.93
H -1.88 -0.78 -4.33
H -1.17 1.85 2.36
H 2.10 1.04 0.79
H -0.20 -1.52 -4.11
H 1.63 2.77 2.54
N -0.36 -1.85 -1.47
O -0.66 0.11 -2.84
H -0.19 0.43 -0.62
C -1.23 -1.05 -2.24
H -0.16 -0.44 2.19
C 1.11 1.82 2.58
N -0.24 -0.21 0.15
O 0.28 -2.38 0.65
H -0.34 -2.84 -1.65
SMILES: O=C(NC1CCC1)N[C@@H]1CO1

16
C4H5F3N2O2
N 0.89 -0.14 -1.80
C 0.34 0.76 -0.87
F 2.35 -1.38 -0.53
H -1.55 -0.67 2.42
O 0.37 1.95 -1.10
H -1.70 0.97 3.22
C 1.42 -1.40 -1.48
N -0.20 0.19 0.24
H -0.54 2.02 1.18
F 1.97 -1.92 -2.57
H 1.38 0.34 -2.54
H -0.40 -0.79 0.24
F 0.47 -2.24 -1.05
C -1.57 0.41 2.31
O -2.33 0.88 1.18
C -0.91 1.01 1.16
SMILES: O=C(N[C@@H]1CO1)NC(F)(F)F

17
C3H7N3O4
C -0.01 -1.54 -0.31
C -0.37 0.86 -0.08
H -0.92 -1.69 -0.90
O -0.63 0.98 2.77
O 0.95 -1.00 -2.51
H 0.52 -0.15 -2.36
N -0.13 -0.32 0.48
H -0.13 -0.36 1.48
H 2.05 -1.12 -0.75
H 0.07 -2.35 0.41
H -0.87 2.82 0.32
H 1.44 -2.63 -1.44
O -1.31 3.03 2.54
N -0.86 1.99 2.12
C 1.19 -1.58 -1.25
N -0.55 1.98 0.78
O -0.43 1.10 -1.28
SMILES: O=C(NCCO)N[N+](=O)[O-]

28
C10H11F3N2O2
C 1.95 -2.64 -0.76
F 2.92 -4.74 -0.34
H -2.23 3.41 2.21
H -0.45 1.32 -0.10
H 0.71 -3.95 0.39
O -2.43 -0.66 1.33
N -0.66 0.44 0.36
C 0.86 -2.93 0.05
H -0.91 3.47 -1.61
C 2.15 -1.33 -1.19
C 1.27 -0.34 -0.81
O -0.76 3.11 -0.73
C -1.65 3.72 0.20
F 4.13 -3.27 -1.36
H -2.65 3.82 -0.24
H 1.42 0.68 -1.14
C 2.88 -3.72 -1.21
N -2.45 1.61 1.23
H -3.29 1.49 1.76
H -0.71 2.64 1.78
F 2.52 -4.23 -2.39
C -0.03 -1.95 0.44
C -1.87 0.37 1.00
H -1.28 4.71 0.47
C -1.72 2.85 1.43
H -0.88 -2.18 1.06
C 0.17 -0.63 0.00
H 3.00 -1.09 -1.82
SMILES: O=C(NCCO)Nc1ccc(C(F)(F)F)cc1

18
C5H9FN2O
H 1.39 -1.93 2.04
H 1.24 -1.12 -0.93
H 1.90 0.56 1.05
H -2.58 1.83 -1.29
C 0.91 -1.01 0.10
H -1.01 0.12 -0.74
C 0.30 1.39 0.22
F -1.04 2.24 -2.47
N -0.85 1.08 -0.48
O 0.63 2.52 0.48
H -1.40 3.03 -0.66
H -0.92 -1.47 1.25
C -1.53 2.09 -1.18
C -0.23 -1.89 0.54
N 1.01 0.29 0.67
C 1.16 -2.17 1.01
H 1.68 -3.02 0.60
H -0.67 -2.56 -0.19
SMILES: O=C(NCF)NC1CC1

20
C7H8FN3O
H -1.30 -0.01 0.41
C 2.32 -1.00 -1.93
H -1.42 -1.24 -1.51
N -0.30 0.15 0.40
H -0.25 -2.28 -3.42
H -0.36 1.45 3.31
C -1.98 1.65 2.00
H 2.39 0.14 -0.11
H -2.40 2.33 2.74
C 0.39 -0.45 -0.65
N 1.63 -1.67 -2.86
H 3.39 -0.95 -2.08
H -2.00 2.09 1.01
F -2.83 0.53 1.94
C 0.31 -1.73 -2.67
C 0.25 0.65 1.56
O 1.41 0.56 1.88
N -0.68 1.29 2.38
C -0.35 -1.15 -1.60
C 1.77 -0.37 -0.82
SMILES: O=C(NCF)Nc1ccncc1